A distorted molecule: calculated positions (Å) and forces (kcal/mol/Å, ±0.2); atoms in the order of the SMILES, hydrogens last

NC(=O)CC(=O)/C=C\[N+](=O)[O-]

Energy above the relaxed shape: 39.1 kcal/mol

Positions:
N1 1.804 -2.562 -0.424
C2 1.260 -1.368 -0.514
O3 1.941 -0.326 -0.952
C4 -0.082 -1.156 0.084
C5 -0.733 0.043 -0.774
O6 -1.606 -0.173 -1.534
C7 -0.291 1.487 -0.604
C8 -0.574 2.272 0.247
N9 -1.492 1.901 1.403
O10 -1.686 2.850 2.192
O11 -1.932 0.839 1.481
H12 1.161 -3.373 -0.171
H13 2.714 -2.822 -0.729
H14 0.037 -0.760 1.095
H15 -0.735 -1.978 -0.026
H16 0.496 1.707 -1.385
H17 -0.198 3.266 0.436

Forces:
N1 -46.2 -78.4 19.0
C2 78.2 117.6 -27.5
O3 -59.6 -91.6 32.5
C4 0.6 69.1 -30.7
C5 20.1 -4.6 54.6
O6 -35.0 -17.2 -39.0
C7 104.6 -182.6 -200.5
C8 -67.3 163.3 202.9
N9 51.8 140.9 -9.2
O10 1.7 -22.8 -12.8
O11 -44.8 -110.9 8.3
H12 33.9 39.3 -10.5
H13 10.3 9.8 -8.1
H14 -1.7 -11.5 -0.1
H15 -17.8 -20.6 5.6
H16 -25.1 1.0 21.8
H17 -3.7 -0.5 -6.3